## Dissociation curves, computed (gas phase, molecules kept rigid in the shapes that they have in contact, zero with the same shapes far apart, ±0.4 kJ/mol)

### CBBr and Cc1ccccc1, Br···C

distance (Å)  interaction energy (kJ/mol)
3.35          -11
3.55          -18
3.75          -20
3.95          -19
4.15          -17
4.45          -13
4.75          -10
5.25          -6
5.75          -4
6.75          -2
7.75          -1
9.75          0

### Cl[C@@H]1CCO1 and C1CCOC1, Cl···C

distance (Å)  interaction energy (kJ/mol)
3.26          -18
3.46          -23
3.66          -25
3.86          -24
4.06          -22
4.36          -18
4.66          -15
5.16          -10
5.66          -7
6.66          -3
7.66          -2
9.66          -1

### FCBr and CCl, Br···Cl

distance (Å)  interaction energy (kJ/mol)
3.72          -9
3.92          -13
4.12          -14
4.32          -14
4.52          -12
4.82          -10
5.12          -8
5.62          -5
6.12          -3
7.12          -2
8.12          -1
10.12         0

### NC=O and CSSC, H···S

distance (Å)  interaction energy (kJ/mol)
2.10          -16
2.30          -28
2.50          -31
2.70          -29
2.90          -26
3.20          -20
3.50          -16
4.00          -10
4.50          -6
5.50          -3
6.50          -2
8.50          -1

### O=C1C[C@@H]1Cl and CC(C)=O, C···O

distance (Å)  interaction energy (kJ/mol)
2.50          -18
2.70          -27
2.90          -29
3.10          -28
3.30          -25
3.60          -21
3.90          -16
4.40          -11
4.90          -8
5.90          -4
6.90          -2
8.90          -1

### CN and NC(N)=O, N···H

distance (Å)  interaction energy (kJ/mol)
1.61          -17
1.81          -35
2.01          -39
2.21          -37
2.41          -32
2.71          -25
3.01          -18
3.51          -10
4.01          -6
5.01          -2
6.01          -1
8.01          0